Tautomers, calculated (gas phase, 298.15 K, ±0.2 to 0.7 kcal/mol):

tautomer A	tautomer B	ΔH (A to B) (kcal/mol)	ΔG (A to B) (kcal/mol)	B at equilibrium (%)
Clc1n[nH]c(Br)n1	Clc1nnc(Br)[nH]1	6.6	6.5	<1
Clc1n[nH]c(Br)n1	Clc1nc(Br)n[nH]1	0.4	0.4	35
COCOC1(Cl)CCCC([N+](=O)[O-])N1	COCOC1(Cl)CCCC(=[N+]([O-])O)N1	11.3	10.6	<1
FC(F)c1cnn[nH]1	FC(F)c1c[nH]nn1	-1.9	-1.8	96
FC(F)c1cnn[nH]1	FC(F)c1cn[nH]n1	-5.0	-4.9	>99
CC(=O)c1ccncc1N	C=C(O)c1ccncc1N	14.9	15.3	<1
CC(=O)c1ccncc1N	C=C(O)C1C=CN=CC1=N	43.4	43.7	<1
CC(=O)c1ccncc1N	CC(=O)C1C=CN=CC1=N	34.7	33.9	<1
N#CCC=O	N#CC=CO	1.1	2.0	4
Nc1cc(N)nc(Br)c1	N=c1cc(N)[nH]c(Br)c1	23.1	23.0	<1
Nc1cc(N)nc(Br)c1	N=c1cc(N)cc(Br)[nH]1	16.6	16.5	<1
CC(=O)Nc1cncc(N(C)C)c1	C=C(O)Nc1cncc(N(C)C)c1	24.8	25.4	<1
CC(=O)Nc1cncc(N(C)C)c1	CC(O)=Nc1cncc(N(C)C)c1	10.6	11.3	<1
O=C(O)c1ccccc1NCc1nccnn1	O=C(O)C1C=CC=CC1=NCc1nccnn1	31.2	31.0	<1
O=C(O)c1ccccc1NCc1nccnn1	O=C(O)C1=CC=CCC1=NCc1nccnn1	26.6	26.3	<1
C#CC=NOC(=O)CC#C	C#CC=NOC(O)=CC#C	13.5	13.7	<1